# Computed proton affinities (isolated molecules, 298.15 K, ±0.02 eV)

## C#CCc1ccon1

{"ion_formed": "C#CCc1cco[nH+]1", "atom": "N", "proton_affinity_ev": 9.044}

## C#Cc1cc(-c2ccc(C#N)cc2)on1

{"ion_formed": "C#Cc1cc(-c2ccc(C#N)cc2)o[nH+]1", "atom": "N", "proton_affinity_ev": 8.884}
{"ion_formed": "C#Cc1cc(-c2ccc(C#[NH+])cc2)on1", "atom": "N", "proton_affinity_ev": 8.367}

## C#Cc1cc(-c2ccccc2)on1

{"ion_formed": "C#Cc1cc(-c2ccccc2)o[nH+]1", "atom": "N", "proton_affinity_ev": 9.182}

## C#Cc1cc(Br)no1

{"ion_formed": "C#Cc1cc(Br)[nH+]o1", "atom": "N", "proton_affinity_ev": 8.693}

## C#Cc1cc(Br)on1

{"ion_formed": "C#Cc1cc(Br)o[nH+]1", "atom": "N", "proton_affinity_ev": 8.738}

## C#Cc1cc(C(C)(C)C)on1

{"ion_formed": "C#Cc1cc(C(C)(C)C)o[nH+]1", "atom": "N", "proton_affinity_ev": 9.170}

## C#Cc1cc(C(N)=O)on1

{"ion_formed": "C#Cc1cc(C(N)=O)o[nH+]1", "atom": "N", "proton_affinity_ev": 8.669}
{"ion_formed": "C#Cc1cc(C(N)=[OH+])on1", "atom": "O", "proton_affinity_ev": 8.654}

## C#Cc1cc(C2CO2)no1

{"ion_formed": "C#Cc1cc(C2CO2)[nH+]o1", "atom": "N", "proton_affinity_ev": 8.979}
{"ion_formed": "C#Cc1cc(C2C[OH+]2)no1", "atom": "O", "proton_affinity_ev": 8.265}